# Electron affinities of radicals, calculated (isolated molecules, 298.15 K, machine-learned potential, ±0.02 eV)

radical,anion,electron affinity (eV)
CCCC([NH])CC(C)=O,CCCC([NH-])CC(C)=O,1.322
CCCC(N)[CH]C(C)=O,CCCC(N)[CH-]C(C)=O,1.916
[CH2]C(=O)CC(N)CCC,[CH2-]C(=O)CC(N)CCC,2.048